**Computed heats of reaction (gas phase, 298.15 K, ±0.9 kcal/mol)**

reaction	type	heat of reaction (kcal/mol)
ON=Cc1ncc2scnc2c1Cl + nitric acid (O[N+](=O)[O-]) → O=[N+]([O-])c1nc(C=NO)c(Cl)c2ncsc12 + water (O)	nitration of the aromatic ring with nitric acid	-27.3